## Bond lengths and angles (calculated, isolated molecules, atoms numbered as in the SMILES, hydrogens last)

### CO[C@@]1(CCCn2ccnc2)C[C@H]2CCS[C@@H]2S1

| bond | length (Å) |
| --- | --- |
| C1-O2 | 1.416 |
| O2-C3 | 1.411 |
| C3-C4 | 1.525 |
| C4-C5 | 1.526 |
| C5-C6 | 1.527 |
| C6-N7 | 1.452 |
| N7:C8 | 1.374 |
| C8:C9 | 1.369 |
| C9:N10 | 1.375 |
| N10:C11 | 1.314 |
| C3-C12 | 1.550 |
| C12-C13 | 1.514 |
| C13-C14 | 1.517 |
| C14-C15 | 1.536 |
| C15-S16 | 1.847 |
| S16-C17 | 1.805 |
| C17-S18 | 1.803 |
| S18-C3 | 1.878 |
| C11:N7 | 1.359 |
| C17-C13 | 1.516 |

| angle | value (degrees) |
| --- | --- |
| C1-O2-C3 | 117.2 |
| O2-C3-C4 | 105.9 |
| O2-C3-C12 | 113.0 |
| O2-C3-S18 | 111.9 |
| C4-C3-C12 | 110.6 |
| C4-C3-S18 | 109.1 |
| C12-C3-S18 | 106.3 |
| C3-C4-C5 | 116.7 |
| C4-C5-C6 | 115.6 |
| C5-C6-N7 | 112.6 |
| C6-N7-C8 | 126.9 |
| C6-N7-C11 | 126.4 |
| C8-N7-C11 | 106.5 |
| N7-C8-C9 | 105.7 |

### CO[C@@]1(CCCn2ccnc2)C[C@H]2CCS[C@H]2S1

| bond | length (Å) |
| --- | --- |
| C1-O2 | 1.414 |
| O2-C3 | 1.417 |
| C3-C4 | 1.529 |
| C4-C5 | 1.523 |
| C5-C6 | 1.521 |
| C6-N7 | 1.448 |
| N7:C8 | 1.374 |
| C8:C9 | 1.368 |
| C9:N10 | 1.374 |
| N10:C11 | 1.313 |
| C3-C12 | 1.528 |
| C12-C13 | 1.523 |
| C13-C14 | 1.527 |
| C14-C15 | 1.519 |
| C15-S16 | 1.825 |
| S16-C17 | 1.815 |
| C17-S18 | 1.831 |
| S18-C3 | 1.843 |
| C11:N7 | 1.359 |
| C17-C13 | 1.533 |

| angle | value (degrees) |
| --- | --- |
| C1-O2-C3 | 115.7 |
| O2-C3-C4 | 111.3 |
| O2-C3-C12 | 106.0 |
| O2-C3-S18 | 112.5 |
| C4-C3-C12 | 113.2 |
| C4-C3-S18 | 108.9 |
| C12-C3-S18 | 104.9 |
| C3-C4-C5 | 112.9 |
| C4-C5-C6 | 110.9 |
| C5-C6-N7 | 112.5 |
| C6-N7-C8 | 126.9 |
| C6-N7-C11 | 126.6 |
| C8-N7-C11 | 106.5 |
| N7-C8-C9 | 105.7 |

### COCNC(=O)CC=O

| bond | length (Å) |
| --- | --- |
| C1-O2 | 1.416 |
| O2-C3 | 1.401 |
| C3-N4 | 1.442 |
| N4-C5 | 1.353 |
| C5=O6 | 1.218 |
| C5-C7 | 1.523 |
| C7-C8 | 1.503 |
| C8=O9 | 1.209 |

| angle | value (degrees) |
| --- | --- |
| C1-O2-C3 | 112.8 |
| O2-C3-N4 | 113.4 |
| C3-N4-C5 | 122.4 |
| N4-C5-O6 | 124.3 |
| N4-C5-C7 | 116.9 |
| O6-C5-C7 | 118.8 |
| C5-C7-C8 | 121.7 |
| C7-C8-O9 | 126.6 |

### C=CO[C@@H](/C=C/CCl)[S@@](C)=O

| bond | length (Å) |
| --- | --- |
| C1=C2 | 1.330 |
| C2-O3 | 1.367 |
| O3-C4 | 1.405 |
| C4-C5 | 1.491 |
| C5=C6 | 1.332 |
| C6-C7 | 1.486 |
| C7-Cl8 | 1.796 |
| C4-S9 | 1.844 |
| S9-C10 | 1.794 |
| S9=O11 | 1.482 |

| angle | value (degrees) |
| --- | --- |
| C1-C2-O3 | 127.4 |
| C2-O3-C4 | 117.0 |
| O3-C4-C5 | 114.9 |
| O3-C4-S9 | 105.8 |
| C5-C4-S9 | 107.9 |
| C4-C5-C6 | 123.7 |
| C5-C6-C7 | 122.4 |
| C6-C7-Cl8 | 110.3 |
| C4-S9-C10 | 95.7 |
| C4-S9-O11 | 104.6 |
| C10-S9-O11 | 106.9 |

### COc1cc(C#N)n[nH]1

| bond | length (Å) |
| --- | --- |
| C1-O2 | 1.425 |
| O2-C3 | 1.335 |
| C3:C4 | 1.376 |
| C4:C5 | 1.415 |
| C5-C6 | 1.428 |
| C6#N7 | 1.157 |
| C5:N8 | 1.329 |
| N8:N9 | 1.346 |
| N9:C3 | 1.350 |

| angle | value (degrees) |
| --- | --- |
| C1-O2-C3 | 113.8 |
| O2-C3-C4 | 134.1 |
| O2-C3-N9 | 118.6 |
| C4-C3-N9 | 107.4 |
| C3-C4-C5 | 103.0 |
| C4-C5-C6 | 126.6 |
| C4-C5-N8 | 113.0 |
| C6-C5-N8 | 120.4 |
| C5-C6-N7 | 177.5 |
| C5-N8-N9 | 103.5 |
| N8-N9-C3 | 113.1 |

### O=C[C@@H](Cl)/C=C/c1ccc(C(F)(F)F)cc1

| bond | length (Å) |
| --- | --- |
| O1=C2 | 1.202 |
| C2-C3 | 1.519 |
| C3-Cl4 | 1.805 |
| C3-C5 | 1.482 |
| C5=C6 | 1.337 |
| C6-C7 | 1.466 |
| C7:C8 | 1.396 |
| C8:C9 | 1.390 |
| C9:C10 | 1.387 |
| C10-C11 | 1.499 |
| C11-F12 | 1.336 |
| C11-F13 | 1.338 |
| C11-F14 | 1.341 |
| C10:C15 | 1.394 |
| C15:C16 | 1.384 |
| C16:C7 | 1.400 |

| angle | value (degrees) |
| --- | --- |
| O1-C2-C3 | 123.1 |
| C2-C3-Cl4 | 104.9 |
| C2-C3-C5 | 113.7 |
| Cl4-C3-C5 | 111.1 |
| C3-C5-C6 | 122.0 |
| C5-C6-C7 | 126.1 |
| C6-C7-C8 | 118.8 |
| C6-C7-C16 | 122.7 |
| C8-C7-C16 | 118.6 |
| C7-C8-C9 | 121.1 |
| C8-C9-C10 | 119.5 |
| C9-C10-C11 | 120.6 |
| C9-C10-C15 | 120.3 |
| C11-C10-C15 | 119.0 |